Computed isomers (gas phase, 298.15 K)

**C7H9NO2 (±1.9 kJ/mol)**

{"isomer": "Oc1cc(C2CCC2)on1", "delta_h_relative_to_the_lowest_isomer_listed_kj_per_mol": 137}
{"isomer": "OCCOc1ccncc1", "delta_h_relative_to_the_lowest_isomer_listed_kj_per_mol": 0}

**C3H5F3N2O2 (±1.9 kJ/mol)**

{"isomer": "CN(CC(F)(F)F)[N+](=O)[O-]", "delta_h_relative_to_the_lowest_isomer_listed_kj_per_mol": 394}
{"isomer": "O=[N+]([O-])NCCC(F)(F)F", "delta_h_relative_to_the_lowest_isomer_listed_kj_per_mol": 359}
{"isomer": "O=[N+]([O-])CNCC(F)(F)F", "delta_h_relative_to_the_lowest_isomer_listed_kj_per_mol": 333}
{"isomer": "CN(COC(F)(F)F)N=O", "delta_h_relative_to_the_lowest_isomer_listed_kj_per_mol": 287}
{"isomer": "O=C(NCO)NC(F)(F)F", "delta_h_relative_to_the_lowest_isomer_listed_kj_per_mol": 0}

**C17H26N4O3 (±1.4 kJ/mol)**

{"isomer": "CC(C)[C@@]1([N+](=O)[O-])CC[C@@](CC(=O)c2ncncn2)(C(C)(C)C)C1", "delta_h_relative_to_the_lowest_isomer_listed_kj_per_mol": 12}
{"isomer": "CC(C)[C@@]1([N+](=O)[O-])CC[C@](CC(=O)c2ncncn2)(C(C)(C)C)C1", "delta_h_relative_to_the_lowest_isomer_listed_kj_per_mol": 0}

**C6H9NO2 (±1.7 kJ/mol)**

{"isomer": "CC(=O)CC1=NOCC1", "delta_h_relative_to_the_lowest_isomer_listed_kj_per_mol": 103}
{"isomer": "C=C(NC(C)=O)[C@@H]1CO1", "delta_h_relative_to_the_lowest_isomer_listed_kj_per_mol": 57}
{"isomer": "CC(=O)[C@@H]1N[C@H]1C(C)=O", "delta_h_relative_to_the_lowest_isomer_listed_kj_per_mol": 35}
{"isomer": "CC1(CC#N)OCCO1", "delta_h_relative_to_the_lowest_isomer_listed_kj_per_mol": 0}

**C6H7F2NO3 (±0.9 kJ/mol)**

{"isomer": "COC(=O)CC(=O)/N=C\\C(F)F", "delta_h_relative_to_the_lowest_isomer_listed_kj_per_mol": 6}
{"isomer": "COC(=O)CC(=O)/N=C/C(F)F", "delta_h_relative_to_the_lowest_isomer_listed_kj_per_mol": 0}

**C12H15BClF3N2O3S (±1.4 kJ/mol)**

{"isomer": "C[C@@H](c1nccnc1B(O)O)[C@@H]1C[C@H](Cl)[C@@](S)(OC(F)(F)F)C1", "delta_h_relative_to_the_lowest_isomer_listed_kj_per_mol": 11}
{"isomer": "C[C@@H](c1nccnc1B(O)O)[C@H]1C[C@@H](Cl)[C@](S)(OC(F)(F)F)C1", "delta_h_relative_to_the_lowest_isomer_listed_kj_per_mol": 6}
{"isomer": "C[C@@H](c1nccnc1B(O)O)[C@@H]1C[C@H](Cl)[C@](S)(OC(F)(F)F)C1", "delta_h_relative_to_the_lowest_isomer_listed_kj_per_mol": 2}
{"isomer": "C[C@@H](c1nccnc1B(O)O)[C@@H]1C[C@@H](Cl)[C@@](S)(OC(F)(F)F)C1", "delta_h_relative_to_the_lowest_isomer_listed_kj_per_mol": 0}

**C15H16N2O2 (±1.2 kJ/mol)**

{"isomer": "C#C[C@@]1(NC(=O)C/N=C\\c2ccccc2)CCOC1", "delta_h_relative_to_the_lowest_isomer_listed_kj_per_mol": 20}
{"isomer": "C#C[C@@]1(NC(=O)C/N=C/c2ccccc2)CCOC1", "delta_h_relative_to_the_lowest_isomer_listed_kj_per_mol": 0}

**C16H15FO (±1.2 kJ/mol)**

{"isomer": "O[C@@H](/C=C\\c1ccc(F)cc1)Cc1ccccc1", "delta_h_relative_to_the_lowest_isomer_listed_kj_per_mol": 7}
{"isomer": "O[C@@H](/C=C/c1ccc(F)cc1)Cc1ccccc1", "delta_h_relative_to_the_lowest_isomer_listed_kj_per_mol": 0}